Heats of reaction, calculated (isolated molecules, 298.15 K, machine-learned potential, ±3 kJ/mol)

reaction                                                                                   type                                                reaction enthalpy (kJ/mol)  Gibbs energy of reaction (kJ/mol)
COCC1NC1CO -> COCC1NC1C=O + hydrogen ([H][H])                                              loss of hydrogen from the alcohol                   75                          37
COCC1NC1CO + methane (C) -> CC1NC1CO + dimethyl ether (COC)                                exchange of groups with methane                     24                          18
COCC1NC1CO -> C=C1NC1COC + water (O)                                                       loss of water                                       80                          31
COCC1NC1CO + chlorine (ClCl) -> COC(Cl)C1NC1CO + hydrogen chloride (Cl)                    chlorination of a saturated carbon                  -141                        -139
COCC1NC1CO + chlorine (ClCl) -> OCC1NC1COCCl + hydrogen chloride (Cl)                      chlorination of a saturated carbon                  -132                        -129
COCC1NC1CO + methane (C) -> methanol (CO) + COCC1NC1C                                      exchange of groups with methane                     33                          23
CC#CCC(=O)OC(=O)CCl + chlorine (ClCl) -> CC#CC(Cl)C(=O)OC(=O)CCl + hydrogen chloride (Cl)  chlorination of a saturated carbon                  -90                         -87
CC#CCC(=O)OC(=O)CCl + methane (C) -> CC#CCC + O=COC(=O)CCl                                 exchange of groups with methane                     28                          15
CC#CCC(=O)OC(=O)CCl + hydrogen ([H][H]) -> CC=CCC(=O)OC(=O)CCl                             hydrogenation of the C#C bond to C=C                -169                        -129
CC#CCC(=O)OC(=O)CCl + chlorine (ClCl) -> CC#CCC(=O)OC(=O)C(Cl)Cl + hydrogen chloride (Cl)  chlorination of a saturated carbon                  -94                         -90
CC#CCC(=O)OC(=O)CCl + water (O) -> CC#CCC(=O)O + O=C(O)CCl                                 hydrolysis of the C(=O)-O bond                      -38                         -46
CC#CCC(=O)OC(=O)CCl + water (O) -> CC#CCC(=O)OC(=O)CO + hydrogen chloride (Cl)             exchange of chlorine for hydroxyl                   6                           8
CC(=O)CCC=C=CC1CO1 + water (O) -> CC(=O)CCCC(O)=CC1CO1                                     addition of water to the C=C bond                   -123                        -72
CC(=O)CCC=C=CC1CO1 + hydrogen cyanide (C#N) -> CC(O)(C#N)CCC=C=CC1CO1                      addition of hydrogen cyanide to the carbonyl group  -37                         14
CC(=O)CCC=C=CC1CO1 + methane (C) -> acetone (CC(C)=O) + CCC=C=CC1CO1                       exchange of groups with methane                     12                          1
CC(=O)CCC=C=CC1CO1 + water (O) -> CC(=O)CCC=C=CC(O)CO                                      opening of the epoxide with water                   -104                        -51
CC(=O)CCC=C=CC1CO1 + 1,3-butadiene (C=CC=C) -> CC(=O)CCC1CC=CCC1=CC1CO1                    Diels-Alder reaction with 1,3-butadiene             -219                        -152
CC(=O)CCC=C=CC1CO1 + methanol (CO) -> COC(C)(O)CCC=C=CC1CO1                                addition of methanol to the carbonyl group          -35                         28
CC(=O)CCC=C=CC1CO1 + chlorine (ClCl) -> CC(=O)CC(Cl)C=C=CC1CO1 + hydrogen chloride (Cl)    chlorination of a saturated carbon                  -130                        -124
CC(=O)CCC=C=CC1CO1 + hydrogen chloride (Cl) -> CC(=O)CCC=C(Cl)CC1CO1                       addition of hydrogen chloride to the C=C bond       -112                        -64
N#CCC=CC1CC1O + chlorine (ClCl) -> N#CC(Cl)C=CC1CC1O + hydrogen chloride (Cl)              chlorination of a saturated carbon                  -95                         -96
N#CCC=CC1CC1O + hydrogen chloride (Cl) -> N#CCC(Cl)CC1CC1O                                 addition of hydrogen chloride to the C=C bond       -60                         -16
N#CCC=CC1CC1O + hydrogen bromide (Br) -> N#CCCC(Br)C1CC1O                                  addition of hydrogen bromide to the C=C bond        -74                         -29
N#CCC=CC1CC1O + water (O) -> N#CCCC(O)C1CC1O                                               addition of water to the C=C bond                   -48                         -1
N#CCC=CC1CC1O -> N#CCC=CC1=CC1 + water (O)                                                 loss of water                                       124                         72
N#CCC=CC1CC1O + hydrogen chloride (Cl) -> N#CCCC(Cl)C1CC1O                                 addition of hydrogen chloride to the C=C bond       -69                         -23
N#CCC=CC1CC1O + chlorine (ClCl) -> N#CCC=CC1C(O)C1Cl + hydrogen chloride (Cl)              chlorination of a saturated carbon                  -108                        -110
N#CCC=CC1CC1O + water (O) -> NC(=O)CC=CC1CC1O                                              addition of water to the C≡N bond                   -71                         -28